## Enthalpies of homolysis of COCN=C=N (calculated, gas phase, 298.15 K, from a machine-learned potential, ±1.8 kJ/mol)

bond: radicals formed | enthalpy of homolysis (kJ/mol)
C-N: [CH2]OC + [N]=C=N | 307.4
C-O: C[O] (methoxy radical) + [CH2]N=C=N | 337.8
C-O: [CH3] (methyl radical) + N=C=NC[O] | 345.7
N-H: COCN=C=[N] + [H] (hydrogen atom) | 371.4
C-H: CO[CH]N=C=N + [H] (hydrogen atom) | 373.5
C-H: [CH2]OCN=C=N + [H] (hydrogen atom) | 408.0